**Vibrations, calculated (isolated molecules, harmonic)**

**O=C(Oc1cnc(Cl)nn1)[C@]12NCCC[C@H]1[C@H]1CCS[C@H]1CCN2, C15H20ClN5O2S**

Frequencies (harmonic, cm-1): 19, 25, 39, 68, 81, 84, 104, 125, 132, 158, 176, 197, 217, 245, 262, 281, 297, 299, 320, 360, 377, 386, 412, 426, 441, 447, 472, 499, 515, 516, 540, 550, 577, 612, 641, 693, 707, 727, 730, 752, 774, 788, 793, 816, 839, 844, 860, 876, 895, 904, 934, 946, 958, 968, 988, 994, 1012, 1020, 1057, 1060, 1069, 1087, 1104, 1105, 1122, 1137, 1152, 1166, 1176, 1184, 1196, 1205, 1212, 1215, 1232, 1256, 1263, 1274, 1297, 1307, 1314, 1322, 1332, 1335, 1354, 1366, 1369, 1376, 1388, 1398, 1404, 1408, 1410, 1422, 1473, 1478, 1491, 1496, 1502, 1503, 1508, 1521, 1535, 1561, 1590, 1802, 2948, 2995, 3002, 3035, 3043, 3054, 3055, 3059, 3065, 3083, 3083, 3087, 3096, 3098, 3106, 3120, 3141, 3205, 3534, 3542
Zero-point energy: 223.9 kcal/mol
Entropy at 298.15 K (vibrations below 60 cm^-1 counted as 60): 623.6 J/(mol K)
Rotational constants (GHz): 0.601, 0.090, 0.084

**O=C(Oc1cnc(Cl)nn1)[C@]12NCCC[C@@H]1[C@H]1CCS[C@H]1CCN2, C15H20ClN5O2S**

Frequencies (harmonic, cm-1): 18, 22, 30, 60, 66, 84, 109, 126, 142, 172, 176, 196, 218, 236, 262, 287, 292, 301, 324, 360, 366, 379, 408, 420, 432, 447, 461, 480, 503, 522, 542, 568, 577, 601, 620, 642, 710, 716, 727, 767, 779, 787, 794, 818, 845, 860, 865, 882, 907, 916, 952, 956, 959, 970, 984, 1016, 1020, 1034, 1058, 1061, 1082, 1088, 1104, 1114, 1136, 1143, 1149, 1166, 1184, 1190, 1209, 1214, 1220, 1222, 1230, 1239, 1262, 1282, 1290, 1301, 1310, 1320, 1333, 1334, 1351, 1364, 1374, 1377, 1384, 1394, 1399, 1404, 1407, 1419, 1477, 1485, 1489, 1491, 1499, 1503, 1509, 1518, 1549, 1562, 1590, 1806, 2934, 2952, 3029, 3037, 3042, 3044, 3044, 3048, 3055, 3065, 3087, 3087, 3093, 3095, 3097, 3100, 3126, 3204, 3510, 3546
Zero-point energy: 223.7 kcal/mol
Entropy at 298.15 K (vibrations below 60 cm^-1 counted as 60): 626.3 J/(mol K)
Rotational constants (GHz): 0.357, 0.115, 0.100

**O=C(Oc1cnc(O)c(N(O)CCO)c1)[C@H]1NCOCC[C@H]1NO, C13H20N4O7**

Frequencies (harmonic, cm-1): 9, 20, 32, 44, 56, 57, 71, 106, 117, 121, 126, 153, 169, 181, 214, 252, 267, 280, 290, 296, 301, 327, 338, 349, 368, 394, 409, 414, 429, 446, 473, 477, 486, 503, 539, 556, 574, 599, 610, 620, 650, 678, 730, 744, 778, 800, 806, 821, 880, 894, 900, 921, 935, 941, 959, 964, 966, 996, 1019, 1045, 1054, 1088, 1091, 1112, 1114, 1116, 1133, 1160, 1162, 1183, 1185, 1213, 1235, 1243, 1249, 1260, 1279, 1290, 1310, 1315, 1319, 1333, 1348, 1351, 1368, 1373, 1376, 1376, 1386, 1402, 1403, 1405, 1432, 1446, 1470, 1477, 1478, 1490, 1498, 1505, 1507, 1514, 1524, 1648, 1656, 1816, 2914, 2970, 2988, 3024, 3030, 3057, 3078, 3101, 3104, 3108, 3125, 3128, 3200, 3237, 3455, 3543, 3785, 3792, 3821, 3838
Zero-point energy: 223.7 kcal/mol
Entropy at 298.15 K (vibrations below 60 cm^-1 counted as 60): 672.4 J/(mol K)
Rotational constants (GHz): 0.601, 0.090, 0.084

**O=C(Oc1cnc(O)c(N(O)CCO)c1)[C@H]1NCOCC[C@@H]1NO, C13H20N4O7**

Frequencies (harmonic, cm-1): 6, 15, 28, 36, 54, 71, 90, 108, 115, 121, 143, 161, 173, 180, 211, 244, 256, 278, 284, 289, 307, 313, 353, 373, 384, 400, 410, 418, 432, 446, 467, 486, 488, 510, 540, 547, 567, 588, 607, 623, 638, 661, 690, 756, 782, 789, 830, 846, 852, 871, 888, 904, 930, 937, 937, 950, 973, 981, 1010, 1010, 1040, 1084, 1091, 1102, 1116, 1124, 1141, 1156, 1161, 1170, 1184, 1214, 1234, 1249, 1256, 1274, 1277, 1293, 1302, 1306, 1318, 1331, 1352, 1356, 1357, 1370, 1385, 1390, 1398, 1404, 1409, 1417, 1424, 1447, 1471, 1478, 1495, 1498, 1504, 1505, 1510, 1511, 1529, 1645, 1659, 1818, 2977, 2988, 3021, 3034, 3036, 3047, 3096, 3099, 3099, 3107, 3122, 3125, 3204, 3223, 3489, 3594, 3784, 3805, 3814, 3822
Zero-point energy: 223.9 kcal/mol
Entropy at 298.15 K (vibrations below 60 cm^-1 counted as 60): 667.6 J/(mol K)
Rotational constants (GHz): 0.473, 0.103, 0.101